## Computed effects of one substituent (gas phase, 298.15 K, machine-learned potential, ±2 kJ/mol)

### Bond dissociation enthalpy

{"substituent": "phenyl", "molecule": "CC(O)Cc1ccccc1", "product": "CC(O)[CH]c1ccccc1 + [H]", "bond_dissociation_enthalpy_kj_per_mol": 379}
{"substituent": "amino", "molecule": "CC(O)CN", "product": "CC(O)[CH]N + [H]", "bond_dissociation_enthalpy_kj_per_mol": 392}
{"substituent": "dimethylamino", "molecule": "CC(O)CN(C)C", "product": "CC(O)[CH]N(C)C + [H]", "bond_dissociation_enthalpy_kj_per_mol": 394}
{"substituent": "hydroxy", "molecule": "CC(O)CO", "product": "CC(O)[CH]O + [H]", "bond_dissociation_enthalpy_kj_per_mol": 403}
{"substituent": "carboxy", "molecule": "CC(O)CC(=O)O", "product": "CC(O)[CH]C(=O)O + [H]", "bond_dissociation_enthalpy_kj_per_mol": 404}
{"substituent": "carbamoyl", "molecule": "CC(O)CC(N)=O", "product": "CC(O)[CH]C(N)=O + [H]", "bond_dissociation_enthalpy_kj_per_mol": 404}
{"substituent": "nitro", "molecule": "CC(O)C[N+](=O)[O-]", "product": "CC(O)[CH][N+](=O)[O-] + [H]", "bond_dissociation_enthalpy_kj_per_mol": 413}
{"substituent": "ethyl", "molecule": "CCCC(C)O", "product": "CC[CH]C(C)O + [H]", "bond_dissociation_enthalpy_kj_per_mol": 416}
{"substituent": "isopropyl", "molecule": "CC(C)CC(C)O", "product": "CC(C)[CH]C(C)O + [H]", "bond_dissociation_enthalpy_kj_per_mol": 418}
{"substituent": "bromo", "molecule": "CC(O)CBr", "product": "CC(O)[CH]Br + [H]", "bond_dissociation_enthalpy_kj_per_mol": 421}
{"substituent": "aminomethyl", "molecule": "CC(O)CCN", "product": "CC(O)[CH]CN + [H]", "bond_dissociation_enthalpy_kj_per_mol": 423}
{"substituent": "fluoro", "molecule": "CC(O)CF", "product": "CC(O)[CH]F + [H]", "bond_dissociation_enthalpy_kj_per_mol": 425}

{"substituent": "dihydroxyboryl", "molecule": "O=CCC(CCO)B(O)O", "product": "O=CC[C](CCO)B(O)O + [H]", "bond_dissociation_enthalpy_kj_per_mol": 385}
{"substituent": "dimethylphosphino", "molecule": "CP(C)C(CC=O)CCO", "product": "CP(C)[C](CC=O)CCO + [H]", "bond_dissociation_enthalpy_kj_per_mol": 385}
{"substituent": "cyclobutyl", "molecule": "O=CCC(CCO)C1CCC1", "product": "O=CC[C](CCO)C1CCC1 + [H]", "bond_dissociation_enthalpy_kj_per_mol": 391}
{"substituent": "methoxy", "molecule": "COC(CC=O)CCO", "product": "CO[C](CC=O)CCO + [H]", "bond_dissociation_enthalpy_kj_per_mol": 392}
{"substituent": "aminomethyl", "molecule": "NCC(CC=O)CCO", "product": "NC[C](CC=O)CCO + [H]", "bond_dissociation_enthalpy_kj_per_mol": 400}
{"substituent": "H", "molecule": "O=CCCCCO", "product": "O=CC[CH]CCO + [H]", "bond_dissociation_enthalpy_kj_per_mol": 405}
{"substituent": "trifluoromethoxy", "molecule": "O=CCC(CCO)OC(F)(F)F", "product": "O=CC[C](CCO)OC(F)(F)F + [H]", "bond_dissociation_enthalpy_kj_per_mol": 418}

### Proton affinity

{"substituent": "nitro", "molecule": "NC(Cc1ccccc1)C(=O)OC[N+](=O)[O-]", "product": "[NH3+]C(Cc1ccccc1)C(=O)OC[N+](=O)[O-]", "proton_affinity_kj_per_mol": 915}
{"substituent": "trifluoromethyl", "molecule": "NC(Cc1ccccc1)C(=O)OCC(F)(F)F", "product": "[NH3+]C(Cc1ccccc1)C(=O)OCC(F)(F)F", "proton_affinity_kj_per_mol": 921}
{"substituent": "chloro", "molecule": "NC(Cc1ccccc1)C(=O)OCCl", "product": "[NH3+]C(Cc1ccccc1)C(=O)OCCl", "proton_affinity_kj_per_mol": 927}
{"substituent": "methylsulfonyl", "molecule": "CS(=O)(=O)COC(=O)C(N)Cc1ccccc1", "product": "CS(=O)(=O)COC(=O)C([NH3+])Cc1ccccc1", "proton_affinity_kj_per_mol": 940}
{"substituent": "formyl", "molecule": "NC(Cc1ccccc1)C(=O)OCC=O", "product": "[NH3+]C(Cc1ccccc1)C(=O)OCC=O", "proton_affinity_kj_per_mol": 944}
{"substituent": "tert-butyl", "molecule": "CC(C)(C)COC(=O)C(N)Cc1ccccc1", "product": "CC(C)(C)COC(=O)C([NH3+])Cc1ccccc1", "proton_affinity_kj_per_mol": 949}
{"substituent": "acetoxy", "molecule": "CC(=O)OCOC(=O)C(N)Cc1ccccc1", "product": "CC(=O)OCOC(=O)C([NH3+])Cc1ccccc1", "proton_affinity_kj_per_mol": 949}
{"substituent": "cyclopropyl", "molecule": "NC(Cc1ccccc1)C(=O)OCC1CC1", "product": "[NH3+]C(Cc1ccccc1)C(=O)OCC1CC1", "proton_affinity_kj_per_mol": 950}
{"substituent": "amino", "molecule": "NCOC(=O)C(N)Cc1ccccc1", "product": "NCOC(=O)C([NH3+])Cc1ccccc1", "proton_affinity_kj_per_mol": 951}
{"substituent": "methoxycarbonyl", "molecule": "COC(=O)COC(=O)C(N)Cc1ccccc1", "product": "COC(=O)COC(=O)C([NH3+])Cc1ccccc1", "proton_affinity_kj_per_mol": 952}
{"substituent": "acetyl", "molecule": "CC(=O)COC(=O)C(N)Cc1ccccc1", "product": "CC(=O)COC(=O)C([NH3+])Cc1ccccc1", "proton_affinity_kj_per_mol": 957}
{"substituent": "aminomethyl", "molecule": "NCCOC(=O)C(N)Cc1ccccc1", "product": "NCCOC(=O)C([NH3+])Cc1ccccc1", "proton_affinity_kj_per_mol": 960}